Computed enthalpies of isomers (isolated molecules, 298.15 K):

C18H23NO4 (±0.3 kcal/mol):

isomer: ΔH relative to the lowest isomer listed (kcal/mol)
CC(C)[C@H]1C[C@@H]2C[C@H](OC(=O)c3cccc([N+](=O)[O-])c3)C[C@H]2C1: 8.8
CC(C)[C@@H]1C[C@H]2C[C@@H](OC(=O)c3cccc([N+](=O)[O-])c3)C[C@H]2C1: 0.3
CC(C)[C@@H]1C[C@H]2C[C@H](OC(=O)c3cccc([N+](=O)[O-])c3)C[C@H]2C1: 0.0
CC(C)[C@H]1C[C@@H]2C[C@@H](OC(=O)c3cccc([N+](=O)[O-])c3)C[C@H]2C1: 8.9

C6H7NO2S (±0.5 kcal/mol):

C=C[C@@H](CC(=O)O)SC#N: 3.9
CS(=O)(=O)C#CCCC#N: 53.1
C=C[C@@H](SC#N)C(=O)OC: 17.7
O/N=C(\S)Cc1ccco1: 41.1
C=C[C@@H](OC(C)=O)SC#N: 12.7
CC(=O)OC(=S)CCC#N: 2.8
N#CCC1=CCCS1(=O)=O: 17.0
OC/C(=N/O)c1cccs1: 35.1
C=C[C@@H](S)OC(=O)CC#N: 11.3
CS[C@@H](O)/C=C/C(=O)C#N: 23.5
CS[C@@H]1COC(=O)[C@H]1C#N: 0.0
C#C[C@@](O)(C#N)C[S@](C)=O: 66.0

C12H21BN4O4S (±0.9 kcal/mol):

C[C@@H](B(O)O)c1nn[nH]c1C[C@H]1C[C@@](C)(C(N)=O)[C@@H]1OCS: 18.6
C[C@@H](CB(O)OC(N)=O)[C@@H]1CCC[C@H](Oc2nnc[nH]2)SC1: 0.0

C10H7N3O (±0.2 kcal/mol):

C#Cc1n[nH]c2cc(/C=N/O)ccc12: 0.0
C#Cc1n[nH]c2cc(/C=N\O)ccc12: 2.0

C8H15F3N2O (±0.6 kcal/mol):

CN(C)[C@@H]1OCCCCN1C(F)(F)F: 42.2
CN[C@@H](OC)N1CCC[C@@H]1C(F)(F)F: 38.7
CC(C)(C)[C@@H](N)C(=O)NCC(F)(F)F: 5.7
CC(C)(C)CNC(=O)[C@@H](N)C(F)(F)F: 6.3
CC(C)(C)CNC(=O)NCC(F)(F)F: 0.0
NCN1CCC[C@@]1(CCO)C(F)(F)F: 33.3
C[C@@H]1CNCNC[C@H](OC(F)(F)F)C1: 33.0

C7H12O3 (±0.2 kcal/mol):

CC[C@@H]1C[C@H](OC)C(=O)O1: 0.2
CC[C@@H]1C[C@@H](OC)C(=O)O1: 0.0

C8H5NO (±0.5 kcal/mol):

C#Cc1ccnc(C=O)c1: 0.0
CC#Cc1ccc(C#N)o1: 10.5
C#Cc1cncc(C=O)c1: 1.7

C5H8N2O2 (±0.4 kcal/mol):

CC(=O)O[C@@H]1CCN=N1: 34.2
NC(=O)[C@@H]1C[C@H]1C(N)=O: 0.0